Computed conformers of CO[C@@](O)(CN)C[SiH3] (gas phase, atoms numbered as in the SMILES, hydrogens last, ±0.004 eV):

| conformer | shape | energy above the lowest (eV) |
| --- | --- | --- |
| 1 | C1-O2-C3-O4 55°; O2-C3-O4-H12 78°; O2-C3-C5-N6 -68°; C3-C5-N6-H15 74°; O2-C3-C7-Si8 -45°; hydrogen bond O4-H···N6 2.08 Å | 0.000 |
| 2 | C1-O2-C3-O4 59°; O2-C3-O4-H12 76°; O2-C3-C5-N6 -66°; C3-C5-N6-H15 74°; O2-C3-C7-Si8 103°; hydrogen bond O4-H···N6 2.11 Å | 0.047 |
| 3 | C1-O2-C3-O4 -57°; O2-C3-O4-H12 -67°; O2-C3-C5-N6 56°; C3-C5-N6-H15 -62°; O2-C3-C7-Si8 47° | 0.130 |
| 4 | C1-O2-C3-O4 58°; O2-C3-O4-H12 61°; O2-C3-C5-N6 -62°; C3-C5-N6-H15 -72°; O2-C3-C7-Si8 -49° | 0.152 |
| 5 | C1-O2-C3-O4 -56°; O2-C3-O4-H12 154°; O2-C3-C5-N6 -173°; C3-C5-N6-H15 163°; O2-C3-C7-Si8 47°; hydrogen bond O4-H···N6 2.13 Å | 0.162 |